## Conformers, computed (gas phase, atoms numbered as in the SMILES, hydrogens last, ±0.1 kcal/mol)

### O=C(O)CCC(CO)CO

conformer	shape	ΔE (kcal/mol)
1	O1-C2-O3-H11 1°; O1-C2-C4-C5 13°; C2-C4-C5-C6 64°; C4-C5-C6-C7 51°; C5-C6-C7-O8 48°; hydrogen bond O8-H···O10 2.02 Å	0.00
2	O1-C2-O3-H11 1°; O1-C2-C4-C5 15°; C2-C4-C5-C6 65°; C4-C5-C6-C7 56°; C5-C6-C7-O8 52°; hydrogen bond O8-H···O10 2.07 Å	0.59
3	O1-C2-O3-H11 1°; O1-C2-C4-C5 1°; C2-C4-C5-C6 175°; C4-C5-C6-C7 56°; C5-C6-C7-O8 51°; hydrogen bond O8-H···O10 2.08 Å	0.93
4	O1-C2-O3-H11 1°; O1-C2-C4-C5 -113°; C2-C4-C5-C6 53°; C4-C5-C6-C7 54°; C5-C6-C7-O8 174°; hydrogen bond O10-H···O8 1.97 Å	1.83
5	O1-C2-O3-H11 0°; O1-C2-C4-C5 -5°; C2-C4-C5-C6 -175°; C4-C5-C6-C7 -64°; C5-C6-C7-O8 -178°; hydrogen bond O10-H···O8 1.98 Å	1.98

### O=C(O)CC[C@H](F)CO

conformer	shape	ΔE (kcal/mol)
1	O1-C2-O3-H10 -1°; O1-C2-C4-C5 -10°; C2-C4-C5-C6 -84°; C4-C5-C6-F7 -169°; C5-C6-C8-O9 54°; hydrogen bond O9-H···O1 1.96 Å	0.00
2	O1-C2-O3-H10 1°; O1-C2-C4-C5 8°; C2-C4-C5-C6 67°; C4-C5-C6-F7 -177°; C5-C6-C8-O9 177°	0.96
3	O1-C2-O3-H10 0°; O1-C2-C4-C5 5°; C2-C4-C5-C6 174°; C4-C5-C6-F7 -171°; C5-C6-C8-O9 179°	1.12
4	O1-C2-O3-H10 2°; O1-C2-C4-C5 22°; C2-C4-C5-C6 -99°; C4-C5-C6-F7 -162°; C5-C6-C8-O9 -70°; hydrogen bond O9-H···O1 1.93 Å	1.39
5	O1-C2-O3-H10 2°; O1-C2-C4-C5 -130°; C2-C4-C5-C6 68°; C4-C5-C6-F7 -61°; C5-C6-C8-O9 180°	1.40

### O=C[C@H](CO)CC(F)F

conformer	shape	ΔE (kcal/mol)
1	O1-C2-C3-C4 2°; C2-C3-C4-O5 -64°; C3-C4-O5-H14 71°; C2-C3-C6-C7 -146°; C3-C6-C7-F8 -55°; hydrogen bond O5-H···O1 2.21 Å	0.00
2	O1-C2-C3-C4 -10°; C2-C3-C4-O5 65°; C3-C4-O5-H14 -67°; C2-C3-C6-C7 69°; C3-C6-C7-F8 -176°; hydrogen bond O5-H···O1 2.15 Å	0.80
3	O1-C2-C3-C4 -2°; C2-C3-C4-O5 61°; C3-C4-O5-H14 -68°; C2-C3-C6-C7 -84°; C3-C6-C7-F8 64°; hydrogen bond O5-H···O1 2.14 Å	1.17
4	O1-C2-C3-C4 121°; C2-C3-C4-O5 61°; C3-C4-O5-H14 -179°; C2-C3-C6-C7 -68°; C3-C6-C7-F8 -175°	1.20
5	O1-C2-C3-C4 124°; C2-C3-C4-O5 177°; C3-C4-O5-H14 82°; C2-C3-C6-C7 71°; C3-C6-C7-F8 70°	1.29

### O=C[C@H](CO)CF

conformer	shape	ΔE (kcal/mol)
1	O1-C2-C3-C4 3°; C2-C3-C4-O5 -63°; C3-C4-O5-H12 70°; C2-C3-C6-F7 -60°; hydrogen bond O5-H···O1 2.20 Å	0.00
2	O1-C2-C3-C4 121°; C2-C3-C4-O5 159°; C3-C4-O5-H12 55°; C2-C3-C6-F7 179°	1.31

### O=C[C@H](CO)Cc1ccc(Cl)cc1

conformer	shape	ΔE (kcal/mol)
1	O1-C2-C3-C4 -1°; C2-C3-C4-O5 61°; C3-C4-O5-H18 -68°; C2-C3-C6-C7 -65°; C3-C6-C7-C8 110°; hydrogen bond O5-H···O1 2.16 Å	0.00
2	O1-C2-C3-C4 140°; C2-C3-C4-O5 -48°; C3-C4-O5-H18 -67°; C2-C3-C6-C7 79°; C3-C6-C7-C8 95°	0.55
3	O1-C2-C3-C4 -2°; C2-C3-C4-O5 177°; C3-C4-O5-H18 -175°; C2-C3-C6-C7 68°; C3-C6-C7-C8 -86°	0.92
4	O1-C2-C3-C4 7°; C2-C3-C4-O5 174°; C3-C4-O5-H18 179°; C2-C3-C6-C7 -64°; C3-C6-C7-C8 -76°	1.64

### O=CCC(CO)CO

conformer	shape	ΔE (kcal/mol)
1	O1-C2-C3-C4 72°; C2-C3-C4-C5 -65°; C3-C4-C5-O6 74°; C4-C5-O6-H15 -74°; C3-C4-C7-O8 -55°; hydrogen bond O6-H···O1 1.92 Å; hydrogen bond O8-H···O6 2.06 Å	0.00
2	O1-C2-C3-C4 -3°; C2-C3-C4-C5 164°; C3-C4-C5-O6 52°; C4-C5-O6-H15 51°; C3-C4-C7-O8 -64°; hydrogen bond O6-H···O8 2.01 Å	1.05
3	O1-C2-C3-C4 75°; C2-C3-C4-C5 -49°; C3-C4-C5-O6 -49°; C4-C5-O6-H15 81°; C3-C4-C7-O8 -54°; hydrogen bond O6-H···O1 2.07 Å	2.18
4	O1-C2-C3-C4 -3°; C2-C3-C4-C5 84°; C3-C4-C5-O6 -47°; C4-C5-O6-H15 -41°; C3-C4-C7-O8 63°; hydrogen bond O6-H···O1 2.11 Å	2.50
5	O1-C2-C3-C4 -86°; C2-C3-C4-C5 52°; C3-C4-C5-O6 48°; C4-C5-O6-H15 -79°; C3-C4-C7-O8 58°; hydrogen bond O6-H···O1 2.17 Å	2.56